## Conformers (computed, isolated molecules, atoms numbered as in the SMILES, hydrogens last, ±0.4 kJ/mol)

### O=C/C=C/[C@H](O)c1ccc(C(F)(F)F)cc1

| conformer | shape | relative energy (kJ/mol) |
| --- | --- | --- |
| 1 | O1-C2-C3-C4 -180°; C3-C4-C5-O6 2°; C4-C5-O6-H21 -176°; C4-C5-C7-C8 68°; C9-C10-C11-F12 152° | 0.0 |
| 2 | O1-C2-C3-C4 179°; C3-C4-C5-O6 -130°; C4-C5-O6-H21 -177°; C4-C5-C7-C8 84°; C9-C10-C11-F12 -12° | 3.0 |
| 3 | O1-C2-C3-C4 -180°; C3-C4-C5-O6 -128°; C4-C5-O6-H21 -176°; C4-C5-C7-C8 -99°; C9-C10-C11-F12 -39° | 3.1 |
| 4 | O1-C2-C3-C4 -2°; C3-C4-C5-O6 2°; C4-C5-O6-H21 -175°; C4-C5-C7-C8 -111°; C9-C10-C11-F12 -89° | 6.6 |
| 5 | O1-C2-C3-C4 -4°; C3-C4-C5-O6 135°; C4-C5-O6-H21 175°; C4-C5-C7-C8 -99°; C9-C10-C11-F12 27° | 11.1 |

### O=C/C=C\[C@H](O)c1ccc(C(F)(F)F)cc1

| conformer | shape | relative energy (kJ/mol) |
| --- | --- | --- |
| 1 | O1-C2-C3-C4 18°; C3-C4-C5-O6 -72°; C4-C5-O6-H21 72°; C4-C5-C7-C8 -61°; C9-C10-C11-F12 -102°; hydrogen bond O6-H···O1 1.99 Å | 0.0 |
| 2 | O1-C2-C3-C4 -14°; C3-C4-C5-O6 -144°; C4-C5-O6-H21 -180°; C4-C5-C7-C8 78°; C9-C10-C11-F12 152° | 2.4 |
| 3 | O1-C2-C3-C4 10°; C3-C4-C5-O6 28°; C4-C5-O6-H21 -50°; C4-C5-C7-C8 -98°; C9-C10-C11-F12 -33°; hydrogen bond O6-H···O1 1.78 Å | 5.6 |
| 4 | O1-C2-C3-C4 -10°; C3-C4-C5-O6 50°; C4-C5-O6-H21 -59°; C4-C5-C7-C8 -53°; C9-C10-C11-F12 48°; hydrogen bond O6-H···O1 1.80 Å | 6.1 |